# Tautomers, computed (gas phase, 298.15 K, ±0.4 kcal/mol)

tautomer A: tautomer B; ΔH (A to B) (kcal/mol); ΔG (A to B) (kcal/mol)
- C#CC(C)CC(=O)O: C#CC(C)C=C(O)O; 24.4; 24.7